Geometry of C=CCC(=O)C(=O)C(F)(F)F, C6H5F3O2, calculated (isolated molecules, Å, at the energy minimum):

Rotational constants (GHz): 1.861, 0.752, 0.663

16
C6H5F3O2
C 0.2565 2.4322 0.5520
C -0.5381 1.7884 -0.3005
C -0.0360 0.8148 -1.3339
C -0.3683 -0.5786 -0.8688
O -1.2963 -1.2421 -1.2595
C 0.5667 -1.1569 0.2056
O 1.6720 -0.7313 0.3970
C 0.0346 -2.3644 1.0118
F -0.0757 -3.4360 0.2330
F -1.1599 -2.0806 1.5261
F 0.8595 -2.6524 2.0055
H 1.3297 2.2982 0.5275
H -0.1479 3.1084 1.2904
H -1.6120 1.9218 -0.2507
H 1.0425 0.9133 -1.4428
H -0.5273 0.9653 -2.2927